Conformers of CN(c1cc[nH]n1)c1cncc(N[C@@H]2NC[C@@H]3CCC[C@@H]32)n1 (calculated, gas phase, atoms numbered as in the SMILES, hydrogens last, ±0.4 kJ/mol)

| conformer | shape | energy above the lowest (kJ/mol) |
| --- | --- | --- |
| 1 | C1-N2-C3-C4 160°; C1-N2-C8-C9 -2°; C11-C12-N13-C14 173°; C12-N13-C14-N15 -65° | 0.00 |
| 2 | C1-N2-C3-C4 -160°; C1-N2-C8-C9 2°; C11-C12-N13-C14 -167°; C12-N13-C14-N15 178° | 3.50 |
| 3 | C1-N2-C3-C4 141°; C1-N2-C8-C9 166°; C11-C12-N13-C14 168°; C12-N13-C14-N15 -67° | 4.94 |
| 4 | C1-N2-C3-C4 142°; C1-N2-C8-C9 167°; C11-C12-N13-C14 -169°; C12-N13-C14-N15 -176° | 8.08 |
| 5 | C1-N2-C3-C4 -135°; C1-N2-C8-C9 -169°; C11-C12-N13-C14 21°; C12-N13-C14-N15 179° | 8.77 |